Bond strengths (computed, isolated molecules, 298.15 K, from a machine-learned potential, ±0.4 kcal/mol)

C=C(O)CCO

bond	radicals formed	bond dissociation enthalpy (kcal/mol)
C-O	C=[C]CCO + hydroxyl radical, [OH]	109.9
C-C	C=[C]O + [CH2]CO	103.4
C-C	[CH2]C(=C)O + [CH2]O	75.9
C-O	[CH2]CC(=C)O + hydroxyl radical, [OH]	96.0
C-H	[CH]=C(O)CCO + hydrogen atom, [H]	113.7
O-H	C=C([O])CCO + hydrogen atom, [H]	83.7
C-H	C=C(O)[CH]CO + hydrogen atom, [H]	90.7
C-H	C=C(O)C[CH]O + hydrogen atom, [H]	95.0
O-H	C=C(O)CC[O] + hydrogen atom, [H]	105.8

C=C(O)CCl

bond	radicals formed	bond dissociation enthalpy (kcal/mol)
C-O	C=[C]CCl + hydroxyl radical, [OH]	108.5
C-C	C=[C]O + [CH2]Cl	99.1
C-Cl	[CH2]C(=C)O + chlorine atom, [Cl]	70.9
C-H	[CH]=C(O)CCl + hydrogen atom, [H]	114.4
O-H	C=C([O])CCl + hydrogen atom, [H]	85.4
C-H	C=C(O)[CH]Cl + hydrogen atom, [H]	85.2